Conformers (computed, gas phase, atoms numbered as in the SMILES, hydrogens last, from a machine-learned potential, ±0.4 kJ/mol)

CC(=O)C[C@@H]1CC[C@H](C(F)F)C1

{"conformer": "1", "shape": "C1-C2-C4-C5 -173°; C2-C4-C5-C6 -175°; C7-C8-C9-F10 64°", "delta_e_kj_per_mol": 0.0}
{"conformer": "2", "shape": "C1-C2-C4-C5 170°; C2-C4-C5-C6 -70°; C7-C8-C9-F10 -176°", "delta_e_kj_per_mol": 0.3}
{"conformer": "3", "shape": "C1-C2-C4-C5 -171°; C2-C4-C5-C6 -174°; C7-C8-C9-F10 -177°", "delta_e_kj_per_mol": 0.4}
{"conformer": "4", "shape": "C1-C2-C4-C5 -179°; C2-C4-C5-C6 61°; C7-C8-C9-F10 179°", "delta_e_kj_per_mol": 4.0}
{"conformer": "5", "shape": "C1-C2-C4-C5 -179°; C2-C4-C5-C6 58°; C7-C8-C9-F10 -178°", "delta_e_kj_per_mol": 4.3}

CC(=O)C[C@@H]1CC[C@@H](CC#N)C1

{"conformer": "1", "shape": "C1-C2-C4-C5 -177°; C2-C4-C5-C6 64°; C7-C8-C9-C10 60°", "delta_e_kj_per_mol": 0.0}
{"conformer": "2", "shape": "C1-C2-C4-C5 -177°; C2-C4-C5-C6 -175°; C7-C8-C9-C10 -61°", "delta_e_kj_per_mol": 0.2}
{"conformer": "3", "shape": "C1-C2-C4-C5 169°; C2-C4-C5-C6 -67°; C7-C8-C9-C10 64°", "delta_e_kj_per_mol": 1.0}
{"conformer": "4", "shape": "C1-C2-C4-C5 173°; C2-C4-C5-C6 -66°; C7-C8-C9-C10 -180°", "delta_e_kj_per_mol": 1.6}
{"conformer": "5", "shape": "C1-C2-C4-C5 -180°; C2-C4-C5-C6 -175°; C7-C8-C9-C10 60°", "delta_e_kj_per_mol": 1.6}

CC(=O)C[C@@H]1CC[C@@H](CCO)C1

{"conformer": "1", "shape": "C1-C2-C4-C5 170°; C2-C4-C5-C6 -64°; C7-C8-C9-C10 178°; C8-C9-C10-O11 60°; C9-C10-O11-H28 178°", "delta_e_kj_per_mol": 0.0}
{"conformer": "2", "shape": "C1-C2-C4-C5 -177°; C2-C4-C5-C6 -174°; C7-C8-C9-C10 -176°; C8-C9-C10-O11 177°; C9-C10-O11-H28 61°", "delta_e_kj_per_mol": 0.3}
{"conformer": "3", "shape": "C1-C2-C4-C5 168°; C2-C4-C5-C6 -67°; C7-C8-C9-C10 -58°; C8-C9-C10-O11 -62°; C9-C10-O11-H28 66°", "delta_e_kj_per_mol": 1.2}
{"conformer": "4", "shape": "C1-C2-C4-C5 171°; C2-C4-C5-C6 -67°; C7-C8-C9-C10 -176°; C8-C9-C10-O11 -178°; C9-C10-O11-H28 -59°", "delta_e_kj_per_mol": 1.5}
{"conformer": "5", "shape": "C1-C2-C4-C5 170°; C2-C4-C5-C6 -66°; C7-C8-C9-C10 -175°; C8-C9-C10-O11 177°; C9-C10-O11-H28 60°", "delta_e_kj_per_mol": 1.7}

CC(=O)C[C@@H]1CC[C@@H](CF)C1

{"conformer": "1", "shape": "C1-C2-C4-C5 168°; C2-C4-C5-C6 -69°; C7-C8-C9-F10 -178°", "delta_e_kj_per_mol": 0.0}
{"conformer": "2", "shape": "C1-C2-C4-C5 -167°; C2-C4-C5-C6 -173°; C7-C8-C9-F10 -176°", "delta_e_kj_per_mol": 1.3}
{"conformer": "3", "shape": "C1-C2-C4-C5 -178°; C2-C4-C5-C6 -174°; C7-C8-C9-F10 -62°", "delta_e_kj_per_mol": 1.4}
{"conformer": "4", "shape": "C1-C2-C4-C5 64°; C2-C4-C5-C6 175°; C7-C8-C9-F10 63°", "delta_e_kj_per_mol": 2.7}
{"conformer": "5", "shape": "C1-C2-C4-C5 -176°; C2-C4-C5-C6 64°; C7-C8-C9-F10 59°", "delta_e_kj_per_mol": 4.5}

CC(=O)C[C@@H]1CC[C@H](CF)C1

{"conformer": "1", "shape": "C1-C2-C4-C5 -170°; C2-C4-C5-C6 -175°; C7-C8-C9-F10 -56°", "delta_e_kj_per_mol": 0.0}
{"conformer": "2", "shape": "C1-C2-C4-C5 174°; C2-C4-C5-C6 -66°; C7-C8-C9-F10 179°", "delta_e_kj_per_mol": 1.8}
{"conformer": "3", "shape": "C1-C2-C4-C5 -175°; C2-C4-C5-C6 61°; C7-C8-C9-F10 64°", "delta_e_kj_per_mol": 4.2}
{"conformer": "4", "shape": "C1-C2-C4-C5 173°; C2-C4-C5-C6 60°; C7-C8-C9-F10 -179°", "delta_e_kj_per_mol": 4.8}
{"conformer": "5", "shape": "C1-C2-C4-C5 -180°; C2-C4-C5-C6 58°; C7-C8-C9-F10 64°", "delta_e_kj_per_mol": 5.8}

CC(=O)C[C@@H]1CC[C@@H](CN)C1

{"conformer": "1", "shape": "C1-C2-C4-C5 -170°; C2-C4-C5-C6 -175°; C7-C8-C9-N10 62°; C8-C9-N10-H25 -175°", "delta_e_kj_per_mol": 0.0}
{"conformer": "2", "shape": "C1-C2-C4-C5 168°; C2-C4-C5-C6 -69°; C7-C8-C9-N10 -63°; C8-C9-N10-H25 -178°", "delta_e_kj_per_mol": 1.9}
{"conformer": "3", "shape": "C1-C2-C4-C5 -172°; C2-C4-C5-C6 -176°; C7-C8-C9-N10 -178°; C8-C9-N10-H25 -58°", "delta_e_kj_per_mol": 2.5}
{"conformer": "4", "shape": "C1-C2-C4-C5 -175°; C2-C4-C5-C6 -174°; C7-C8-C9-N10 -62°; C8-C9-N10-H25 -59°", "delta_e_kj_per_mol": 2.7}
{"conformer": "5", "shape": "C1-C2-C4-C5 170°; C2-C4-C5-C6 -65°; C7-C8-C9-N10 -177°; C8-C9-N10-H25 177°", "delta_e_kj_per_mol": 3.3}